Enthalpies of isomers, computed (gas phase, 298.15 K):

C9H10F3NO (±0.03 eV)

isomer                                enthalpy above the lowest of these (eV)
CC(=O)N[C@H]1C=C[C@@H](C(F)(F)F)C=C1  0.000
NCc1cccc(OCC(F)(F)F)c1                0.253
CN(/C=C/c1ccco1)CC(F)(F)F             1.090
C=C[C@@H](N/C=C\C#CC)OC(F)(F)F        2.369

C7H11NO2 (±0.009 eV)

isomer                        enthalpy above the lowest of these (eV)
CC(=O)N/C=C\[C@@H]1C[C@H]1O   0.000
CC(=O)N/C=C\[C@@H]1C[C@@H]1O  0.049
CC(=O)N/C=C/[C@@H]1C[C@@H]1O  0.059
CC(=O)N/C=C/[C@@H]1C[C@H]1O   0.067

C10H14O2 (±0.01 eV)

isomer                    enthalpy above the lowest of these (eV)
C=CO[C@@H](/C=C\C#CC)CCO  0.000
C=CO[C@@H](/C=C/C#CC)CCO  0.068

C9H16N2O (±0.01 eV)

isomer                              enthalpy above the lowest of these (eV)
CC(=O)[C@@H]1CN[C@H]2CC[C@H]2CN1    0.000
CC(=O)[C@@H]1CN[C@@H]2CC[C@@H]2CN1  0.005
CC(=O)[C@@H]1CN[C@H]2CC[C@@H]2CN1   0.024
CC(=O)[C@@H]1CN[C@@H]2CC[C@H]2CN1   0.088